## Calculated bond strengths (isolated molecules, 298.15 K, some bonds left out, machine-learned potential, ±1.8 kJ/mol)

### CSC=NN

bond: radicals formed; bond dissociation enthalpy (kJ/mol)
C-H: CS[C]=NN + hydrogen atom ([H]); 421
C-H: [CH2]SC=NN + hydrogen atom ([H]); 396
N-H: CSC=N[NH] + hydrogen atom ([H]); 364
C-S: C[S] + [CH]=NN; 332
N-N: CSC=[N] + amino radical ([NH2]); 258
C-S: methyl radical ([CH3]) + NN=C[S]; 258

### N#CCC=[O+][O-]

C-C: [C]#N + [CH2]C=[O+][O-]; 346
C-H: N#C[CH]C=[O+][O-] + hydrogen atom ([H]); 272

### NCc1cnc[nH]1

C-H: NCc1[c]nc[nH]1 + hydrogen atom ([H]); 491
C-H: NCc1cn[c][nH]1 + hydrogen atom ([H]); 487
C-C: [CH2]N + [c]1cnc[nH]1; 440
N-H: [NH]Cc1cnc[nH]1 + hydrogen atom ([H]); 421
N-H: NCC1=CN=C[N]1 + hydrogen atom ([H]); 396
C-H: N[CH]c1cnc[nH]1 + hydrogen atom ([H]); 351
C-N: amino radical ([NH2]) + [CH2]c1cnc[nH]1; 307